# Conformers (calculated, isolated molecules, atoms numbered as in the SMILES, hydrogens last, machine-learned potential, ±0.1 kcal/mol)

## Cc1ccc(S(=O)(=O)[C@@H]2C[C@H](S(N)(=O)=O)C[C@H]2C(F)F)cc1

{"conformer": "1", "shape": "C4-C5-S6-O7 -148°; C5-S6-C9-C10 -67°; C10-C11-S12-N13 -74°; C11-S12-N13-H32 87°; C16-C17-C18-F19 61°; hydrogen bond N13-H···O8 2.09 Å", "relative_energy_kcal_per_mol": 0.00}
{"conformer": "2", "shape": "C4-C5-S6-O7 25°; C5-S6-C9-C10 60°; C10-C11-S12-N13 -69°; C11-S12-N13-H32 -123°; C16-C17-C18-F19 -60°", "relative_energy_kcal_per_mol": 0.77}
{"conformer": "3", "shape": "C4-C5-S6-O7 -157°; C5-S6-C9-C10 61°; C10-C11-S12-N13 175°; C11-S12-N13-H32 -114°; C16-C17-C18-F19 -60°", "relative_energy_kcal_per_mol": 0.96}
{"conformer": "4", "shape": "C4-C5-S6-O7 -167°; C5-S6-C9-C10 177°; C10-C11-S12-N13 -72°; C11-S12-N13-H32 -145°; C16-C17-C18-F19 -58°; hydrogen bond N13-H···O7 2.12 Å", "relative_energy_kcal_per_mol": 1.36}
{"conformer": "5", "shape": "C4-C5-S6-O7 -19°; C5-S6-C9-C10 60°; C10-C11-S12-N13 179°; C11-S12-N13-H32 119°; C16-C17-C18-F19 54°", "relative_energy_kcal_per_mol": 1.58}

## NNc1c(C(F)F)cc2nnsc2c1C(F)F

{"conformer": "1", "shape": "H18-N1-N2-C3 40°; N1-N2-C3-C4 -98°; C3-C4-C5-F6 -59°; C13-C14-C15-F16 -22°", "relative_energy_kcal_per_mol": 0.00}
{"conformer": "2", "shape": "H18-N1-N2-C3 98°; N1-N2-C3-C4 45°; C3-C4-C5-F6 171°; C13-C14-C15-F16 122°", "relative_energy_kcal_per_mol": 0.13}
{"conformer": "3", "shape": "H18-N1-N2-C3 28°; N1-N2-C3-C4 78°; C3-C4-C5-F6 158°; C13-C14-C15-F16 -9°", "relative_energy_kcal_per_mol": 1.35}
{"conformer": "4", "shape": "H18-N1-N2-C3 43°; N1-N2-C3-C4 -169°; C3-C4-C5-F6 -175°; C13-C14-C15-F16 113°", "relative_energy_kcal_per_mol": 1.87}
{"conformer": "5", "shape": "H18-N1-N2-C3 -51°; N1-N2-C3-C4 -2°; C3-C4-C5-F6 62°; C13-C14-C15-F16 -3°", "relative_energy_kcal_per_mol": 2.34}

## C1CNCC[C@@H](S[C@@H]2CN[C@@H]3CSCN[C@H]32)C1

{"conformer": "1", "shape": "C5-C6-S7-C8 -178°; C6-S7-C8-C9 -178°; N10 on C11 equatorial; C8 on C16 equatorial", "relative_energy_kcal_per_mol": 0.00}
{"conformer": "2", "shape": "C5-C6-S7-C8 -90°; C6-S7-C8-C9 -177°; N10 on C11 equatorial; C8 on C16 equatorial", "relative_energy_kcal_per_mol": 0.13}
{"conformer": "3", "shape": "C5-C6-S7-C8 -54°; C6-S7-C8-C9 -64°; N10 on C11 equatorial; C8 on C16 equatorial", "relative_energy_kcal_per_mol": 1.50}
{"conformer": "4", "shape": "C5-C6-S7-C8 -90°; C6-S7-C8-C9 -173°; N10 on C11 equatorial; C8 on C16 equatorial", "relative_energy_kcal_per_mol": 1.61}

## C1CNCC[C@@H](S[C@@H]2CN[C@H]3CSCN[C@H]32)C1

{"conformer": "1", "shape": "C5-C6-S7-C8 176°; C6-S7-C8-C9 180°; N10 on C11 axial; C8 on C16 equatorial", "relative_energy_kcal_per_mol": 0.00}
{"conformer": "2", "shape": "C5-C6-S7-C8 -70°; C6-S7-C8-C9 -63°; N10 on C11 axial; C8 on C16 equatorial", "relative_energy_kcal_per_mol": 0.89}
{"conformer": "3", "shape": "C5-C6-S7-C8 -165°; C6-S7-C8-C9 -175°", "relative_energy_kcal_per_mol": 1.35}
{"conformer": "4", "shape": "C5-C6-S7-C8 -57°; C6-S7-C8-C9 -59°", "relative_energy_kcal_per_mol": 1.42}
{"conformer": "5", "shape": "C5-C6-S7-C8 -143°; C6-S7-C8-C9 55°; N10 on C11 axial; C8 on C16 equatorial", "relative_energy_kcal_per_mol": 1.65}

## C1CNCC[C@@H](S[C@H]2CN[C@H]3CSCN[C@@H]32)C1

{"conformer": "1", "shape": "C5-C6-S7-C8 -97°; C6-S7-C8-C9 -65°; N10 on C11 equatorial; C8 on C16 equatorial", "relative_energy_kcal_per_mol": 0.00}
{"conformer": "2", "shape": "C5-C6-S7-C8 178°; C6-S7-C8-C9 67°; N10 on C11 equatorial; C8 on C16 equatorial", "relative_energy_kcal_per_mol": 0.08}
{"conformer": "3", "shape": "C5-C6-S7-C8 -72°; C6-S7-C8-C9 89°; N10 on C11 equatorial; C8 on C16 equatorial", "relative_energy_kcal_per_mol": 0.16}
{"conformer": "4", "shape": "C5-C6-S7-C8 -162°; C6-S7-C8-C9 72°; N10 on C11 equatorial; C8 on C16 equatorial", "relative_energy_kcal_per_mol": 0.36}
{"conformer": "5", "shape": "C5-C6-S7-C8 -173°; C6-S7-C8-C9 -78°; N10 on C11 equatorial; C8 on C16 equatorial", "relative_energy_kcal_per_mol": 0.56}

## C[Si](C)(C)[C@@H](NCc1cncs1)C(=O)N(/C=N/O)c1nnn[nH]1

{"conformer": "1", "shape": "C1-Si2-C5-N6 83°; Si2-C5-N6-C7 -173°; C5-N6-C7-C8 60°; N6-C7-C8-C9 66°; Si2-C5-C13-O14 -89°; hydrogen bond N23-H···N17 2.05 Å", "relative_energy_kcal_per_mol": 0.00}
{"conformer": "2", "shape": "C1-Si2-C5-N6 -48°; Si2-C5-N6-C7 -163°; C5-N6-C7-C8 179°; N6-C7-C8-C9 -20°; Si2-C5-C13-O14 -98°; hydrogen bond N23-H···N17 2.01 Å", "relative_energy_kcal_per_mol": 0.85}
{"conformer": "3", "shape": "C1-Si2-C5-N6 -172°; Si2-C5-N6-C7 -167°; C5-N6-C7-C8 179°; N6-C7-C8-C9 -28°; Si2-C5-C13-O14 -93°; hydrogen bond N23-H···O14 2.03 Å", "relative_energy_kcal_per_mol": 1.50}
{"conformer": "4", "shape": "C1-Si2-C5-N6 -32°; Si2-C5-N6-C7 -143°; C5-N6-C7-C8 -61°; N6-C7-C8-C9 -55°; Si2-C5-C13-O14 -77°; hydrogen bond N23-H···N17 2.01 Å", "relative_energy_kcal_per_mol": 2.98}
{"conformer": "5", "shape": "C1-Si2-C5-N6 -86°; Si2-C5-N6-C7 60°; C5-N6-C7-C8 -175°; N6-C7-C8-C9 -135°; Si2-C5-C13-O14 -105°; hydrogen bond N23-H···N17 2.04 Å", "relative_energy_kcal_per_mol": 4.40}